**Conformers, calculated (gas phase, atoms numbered as in the SMILES, hydrogens last, ±0.4 kJ/mol)**

CN(C)c1ccc(OC(=O)[C@@H]2C[C@@H]3SCC[C@@H]3[C@H]2Br)nn1

conformer  shape                                                                      ΔE (kJ/mol)
1          C1-N2-C4-C5 -168°; C6-C7-O8-C9 65°; C7-O8-C9-O10 -2°; O8-C9-C11-C12 -104°  0.0
2          C1-N2-C4-C5 -17°; C6-C7-O8-C9 73°; C7-O8-C9-O10 -1°; O8-C9-C11-C12 -104°   0.1
3          C1-N2-C4-C5 -20°; C6-C7-O8-C9 53°; C7-O8-C9-O10 -7°; O8-C9-C11-C12 -53°    2.4
4          C1-N2-C4-C5 20°; C6-C7-O8-C9 -57°; C7-O8-C9-O10 0°; O8-C9-C11-C12 -93°     3.8
5          C1-N2-C4-C5 168°; C6-C7-O8-C9 -64°; C7-O8-C9-O10 0°; O8-C9-C11-C12 -58°    12.9

CN(C)c1ccc(OC(=O)[C@@H]2C[C@H]3SCC[C@@H]3[C@@H]2Br)nn1

conformer  shape                                                                     ΔE (kJ/mol)
1          C1-N2-C4-C5 -168°; C6-C7-O8-C9 65°; C7-O8-C9-O10 3°; O8-C9-C11-C12 -173°  0.0
2          C1-N2-C4-C5 18°; C6-C7-O8-C9 61°; C7-O8-C9-O10 3°; O8-C9-C11-C12 -173°    0.0
3          C1-N2-C4-C5 168°; C6-C7-O8-C9 56°; C7-O8-C9-O10 4°; O8-C9-C11-C12 -175°   0.2
4          C1-N2-C4-C5 -18°; C6-C7-O8-C9 -54°; C7-O8-C9-O10 7°; O8-C9-C11-C12 -172°  5.6
5          C1-N2-C4-C5 -18°; C6-C7-O8-C9 -63°; C7-O8-C9-O10 -3°; O8-C9-C11-C12 19°   6.8

C1CC[C@@H]2CCNCC[C@@H]2CSC1

conformer  shape                    ΔE (kJ/mol)
1          differs in other angles  0.0
2          differs in other angles  0.1
3          differs in other angles  2.7
4          differs in other angles  6.3
5          differs in other angles  13.5

C1CC[C@@H]2CCNCC[C@H]2CSC1

conformer  shape                    ΔE (kJ/mol)
1          differs in other angles  0.0
2          differs in other angles  0.5
3          differs in other angles  5.6
4          differs in other angles  16.7

CC(F)(F)c1nsc(N)c1S(=O)(=O)NC#N

conformer  shape                                                                                                            ΔE (kJ/mol)
1          C1-C2-C5-N6 98°; S7-C8-N9-H20 175°; C8-C10-S11-O12 -143°; C10-S11-N14-C15 -61°; hydrogen bond N9-H···O13 1.98 Å  0.0
2          C1-C2-C5-N6 12°; S7-C8-N9-H20 -16°; C8-C10-S11-O12 7°; C10-S11-N14-C15 58°; hydrogen bond N9-H···O12 1.97 Å      0.4
3          C1-C2-C5-N6 115°; S7-C8-N9-H20 -16°; C8-C10-S11-O12 158°; C10-S11-N14-C15 65°; hydrogen bond N9-H···O13 1.99 Å   25.2

COC(=O)CC#CCC(=O)O

conformer  shape                                                                                                    ΔE (kJ/mol)
1          C1-O2-C3-O4 0°; O2-C3-C5-C6 179°; C7-C8-C9-O10 -180°; C8-C9-O11-H19 0°; hydrogen bond O11-H···O4 2.12 Å  0.0
2          C1-O2-C3-O4 0°; O2-C3-C5-C6 -176°; C7-C8-C9-O10 1°; C8-C9-O11-H19 -180°                                  7.3
3          C1-O2-C3-O4 -1°; O2-C3-C5-C6 -65°; C7-C8-C9-O10 -1°; C8-C9-O11-H19 180°                                  8.8
4          C1-O2-C3-O4 0°; O2-C3-C5-C6 42°; C7-C8-C9-O10 0°; C8-C9-O11-H19 180°                                     8.9
5          C1-O2-C3-O4 1°; O2-C3-C5-C6 47°; C7-C8-C9-O10 0°; C8-C9-O11-H19 -180°                                    9.3